Stool cut from potassium bromide, K19Br19, calculated:

Root-mean-square spreads of the atoms along three axes (Å): as cut 5.1 × 4.5 × 3.9, relaxed 6.7 × 3.5 × 1.5

Energy released: 8.4 eV, ±2%